**Conformers (computed, isolated molecules, atoms numbered as in the SMILES, hydrogens last, from a machine-learned potential, ±0.4 kJ/mol)**

NS(=O)(=O)c1c(/C=N/c2nnns2)ncc2c1CCCC2:

{"conformer": "1", "shape": "H22-N1-S2-O3 -58°; N1-S2-C5-C6 -83°; C5-C6-C7-N8 38°; C7-N8-C9-N10 -43°; hydrogen bond N1-H···N8 2.11 Å", "relative_energy_kj_per_mol": 0.00}
{"conformer": "2", "shape": "H22-N1-S2-O3 -36°; N1-S2-C5-C6 -90°; C5-C6-C7-N8 35°; C7-N8-C9-N10 -44°; hydrogen bond N1-H···N8 2.23 Å", "relative_energy_kj_per_mol": 2.19}
{"conformer": "3", "shape": "H22-N1-S2-O3 -5°; N1-S2-C5-C6 -43°; C5-C6-C7-N8 141°; C7-N8-C9-N10 40°", "relative_energy_kj_per_mol": 5.95}
{"conformer": "4", "shape": "H22-N1-S2-O3 -34°; N1-S2-C5-C6 -85°; C5-C6-C7-N8 44°; C7-N8-C9-N10 29°; hydrogen bond N1-H···N8 2.18 Å", "relative_energy_kj_per_mol": 8.69}
{"conformer": "5", "shape": "H22-N1-S2-O3 112°; N1-S2-C5-C6 -112°; C5-C6-C7-N8 -136°; C7-N8-C9-N10 36°", "relative_energy_kj_per_mol": 14.16}

NS(=O)(=O)c1c(Cl)ccc2c(Cl)cccc12:

{"conformer": "1", "shape": "H17-N1-S2-O3 -52°; N1-S2-C5-C6 -57°", "relative_energy_kj_per_mol": 0.00}
{"conformer": "2", "shape": "H17-N1-S2-O3 -13°; N1-S2-C5-C6 -56°", "relative_energy_kj_per_mol": 2.13}
{"conformer": "3", "shape": "H17-N1-S2-O3 -43°; N1-S2-C5-C6 -115°", "relative_energy_kj_per_mol": 9.03}
{"conformer": "4", "shape": "H17-N1-S2-O3 -118°; N1-S2-C5-C6 118°", "relative_energy_kj_per_mol": 10.63}

NS(=O)(=O)c1c(F)[nH]c(Br)c1C(=O)O:

{"conformer": "1", "shape": "H15-N1-S2-O3 -43°; N1-S2-C5-C6 -123°; C9-C11-C12-O13 155°; C11-C12-O14-H18 179°; hydrogen bond N1-H···O13 2.05 Å", "relative_energy_kj_per_mol": 0.00}
{"conformer": "2", "shape": "H15-N1-S2-O3 31°; N1-S2-C5-C6 -119°; C9-C11-C12-O13 159°; C11-C12-O14-H18 179°; hydrogen bond N1-H···O13 2.18 Å", "relative_energy_kj_per_mol": 5.94}
{"conformer": "3", "shape": "H15-N1-S2-O3 43°; N1-S2-C5-C6 117°; C9-C11-C12-O13 24°; C11-C12-O14-H18 -177°", "relative_energy_kj_per_mol": 7.96}
{"conformer": "4", "shape": "H15-N1-S2-O3 -111°; N1-S2-C5-C6 -114°; C9-C11-C12-O13 -21°; C11-C12-O14-H18 177°", "relative_energy_kj_per_mol": 13.02}
{"conformer": "5", "shape": "H15-N1-S2-O3 -12°; N1-S2-C5-C6 -116°; C9-C11-C12-O13 23°; C11-C12-O14-H18 4°; hydrogen bond O14-H···O4 1.79 Å", "relative_energy_kj_per_mol": 13.33}

NS(=O)(=O)c1c(NO)cnc2cnccc12:

{"conformer": "1", "shape": "H17-N1-S2-O3 179°; N1-S2-C5-C6 -105°; C5-C6-N7-O8 -154°; C6-N7-O8-H20 -124°; hydrogen bond N7-H···O3 1.88 Å", "relative_energy_kj_per_mol": 0.00}
{"conformer": "2", "shape": "H17-N1-S2-O3 115°; N1-S2-C5-C6 -120°; C5-C6-N7-O8 151°; C6-N7-O8-H20 124°; hydrogen bond N7-H···O3 1.86 Å", "relative_energy_kj_per_mol": 1.95}
{"conformer": "3", "shape": "H17-N1-S2-O3 116°; N1-S2-C5-C6 -111°; C5-C6-N7-O8 -158°; C6-N7-O8-H20 71°; hydrogen bond N7-H···O3 1.87 Å", "relative_energy_kj_per_mol": 10.93}
{"conformer": "4", "shape": "H17-N1-S2-O3 -125°; N1-S2-C5-C6 123°; C5-C6-N7-O8 51°; C6-N7-O8-H20 -98°; hydrogen bond O8-H···O3 1.88 Å", "relative_energy_kj_per_mol": 14.44}